**Computed conformers (gas phase, atoms numbered as in the SMILES, hydrogens last, ±0.1 kcal/mol)**

**C#C[C@@H]1CCN([C@@H](C#N)NC2CCC2)C1**

conformer: shape | energy above the lowest (kcal/mol)
1: C5-N6-C7-C8 -57°; N6-C7-N10-C11 72°; C7-N10-C11-C12 172° | 0.00
2: C5-N6-C7-C8 55°; N6-C7-N10-C11 176°; C7-N10-C11-C12 -72° | 0.27
3: C5-N6-C7-C8 66°; N6-C7-N10-C11 70°; C7-N10-C11-C12 65° | 0.28
4: C5-N6-C7-C8 65°; N6-C7-N10-C11 173°; C7-N10-C11-C12 -65° | 0.33
5: C5-N6-C7-C8 66°; N6-C7-N10-C11 69°; C7-N10-C11-C12 165° | 0.71

**NS(=O)(=O)CC1CC1**

1: H9-N1-S2-O3 4°; N1-S2-C5-C6 67°; S2-C5-C6-C7 -86° | 0.00
2: H9-N1-S2-O3 3°; N1-S2-C5-C6 -59°; S2-C5-C6-C7 -80° | 0.15
3: H9-N1-S2-O3 -1°; N1-S2-C5-C6 176°; S2-C5-C6-C7 80° | 0.26
4: H9-N1-S2-O3 -178°; N1-S2-C5-C6 62°; S2-C5-C6-C7 -89° | 0.93

**O=C(Nc1noc(C(F)(F)/C=N/O)n1)c1c[nH]cn1**

1: O1-C2-N3-C4 -1°; C2-N3-C4-N5 0°; O6-C7-C8-F9 -158°; C7-C8-C11-N12 2°; C11-N12-O13-H22 179° | 0.00
2: O1-C2-N3-C4 0°; C2-N3-C4-N5 1°; O6-C7-C8-F9 -38°; C7-C8-C11-N12 0°; C11-N12-O13-H22 179° | 0.01
3: O1-C2-N3-C4 -1°; C2-N3-C4-N5 1°; O6-C7-C8-F9 -73°; C7-C8-C11-N12 -117°; C11-N12-O13-H22 180° | 1.13
4: O1-C2-N3-C4 -1°; C2-N3-C4-N5 -2°; O6-C7-C8-F9 -47°; C7-C8-C11-N12 -107°; C11-N12-O13-H22 -180° | 2.07